Bonds broken and formed, calculated (isolated molecules, 298.15 K, bond dissociation enthalpies in kJ/mol, from a machine-learned potential, ±2 kJ/mol)

CSc1ccc(O)[nH]1 + Cl → Oc1ccc(Cl)[nH]1 + CS; broken C-S in CSc1ccc(O)[nH]1 386, Cl-H in Cl 431; formed C-Cl in Oc1ccc(Cl)[nH]1 426, S-H in CS 360; ΔH 817 - 786 = 31 kJ/mol